# Vibrations of NC=C=Cc1ccc(C(F)(F)F)cc1, C10H8F3N, calculated (isolated molecules, harmonic)

Vibrational wavenumbers, cm⁻¹: 4, 36, 51, 87, 144, 181, 192, 267, 285, 304, 344, 403, 413, 427, 476, 519, 584, 601, 603, 641, 659, 710, 746, 766, 804, 837, 855, 866, 911, 978, 983, 996, 1036, 1090, 1128, 1173, 1175, 1201, 1204, 1228, 1232, 1310, 1339, 1358, 1364, 1440, 1494, 1558, 1627, 1656, 1665, 2011, 3127, 3164, 3183, 3188, 3211, 3212, 3548, 3651
Zero-point energy: 4.355 eV
Entropy at 298.15 K (vibrations below 60 cm^-1 counted as 60): 471.8 J/(mol K)
Rotational constants (GHz): 1.920, 0.269, 0.249